# Calculated bonds broken and formed (isolated molecules, 298.15 K, bond dissociation enthalpies in kcal/mol, ±0.4 kcal/mol)

CSCC=NCS + hydrogen ([H][H]) → methanethiol (CS) + CSCC=N
Broken: C-N in CSCC=NCS 69.4, H-H in hydrogen ([H][H]) 104.1
Formed: C-H in methanethiol (CS) 94.8, N-H in CSCC=N 90.3
ΔH = 173.5 - 185.1 = -11.6 kcal/mol